## Effects of one substituent, calculated (isolated molecules, 298.15 K, ±2 kJ/mol)

### Bond dissociation enthalpy

substituent,molecule,product,bond dissociation enthalpy (kJ/mol)
H,CN(C=O)CC(F)(F)F,CN([C]=O)CC(F)(F)F + [H],397.7
2-hydroxyethyl,O=CN(CCCO)CC(F)(F)F,O=[C]N(CCCO)CC(F)(F)F + [H],394.3
4-cyanophenyl,N#Cc1ccc(CN(C=O)CC(F)(F)F)cc1,N#Cc1ccc(CN([C]=O)CC(F)(F)F)cc1 + [H],397.4
carboxymethyl,O=CN(CCC(=O)O)CC(F)(F)F,O=[C]N(CCC(=O)O)CC(F)(F)F + [H],389.7
oxiranyl,O=CN(CC1CO1)CC(F)(F)F,O=[C]N(CC1CO1)CC(F)(F)F + [H],397.9
hydroxy,O=CN(CO)CC(F)(F)F,O=[C]N(CO)CC(F)(F)F + [H],397.7
silyl,O=CN(C[SiH3])CC(F)(F)F,O=[C]N(C[SiH3])CC(F)(F)F + [H],397.0
hydroxymethyl,O=CN(CCO)CC(F)(F)F,O=[C]N(CCO)CC(F)(F)F + [H],397.3

### Deprotonation enthalpy

substituent,molecule,product,deprotonation enthalpy (kJ/mol)
aminomethyl,NCc1cc(S)n[nH]1,NCc1cc(S)n[n-]1,1444.7
phenyl,Sc1cc(-c2ccccc2)[nH]n1,Sc1cc(-c2ccccc2)[n-]n1,1423.2
acetamido,CC(=O)Nc1cc(S)n[nH]1,CC(=O)Nc1cc(S)n[n-]1,1423.4
H,Sc1cc[nH]n1,Sc1cc[n-]n1,1454.4
cyano,N#Cc1cc(S)n[nH]1,N#Cc1cc(S)n[n-]1,1373.3
cyclopropyl,Sc1cc(C2CC2)[nH]n1,Sc1cc(C2CC2)[n-]n1,1446.2
hydroxy,Oc1cc(S)n[nH]1,Oc1cc(S)n[n-]1,1431.4
methoxy,COc1cc(S)n[nH]1,COc1cc(S)n[n-]1,1441.7
chloro,Sc1cc(Cl)[nH]n1,Sc1cc(Cl)[n-]n1,1411.1
methyl,Cc1cc(S)n[nH]1,Cc1cc(S)n[n-]1,1456.7
formyl,O=Cc1cc(S)n[nH]1,O=Cc1cc(S)n[n-]1,1394.8
isopropyl,CC(C)c1cc(S)n[nH]1,CC(C)c1cc(S)n[n-]1,1451.8
acetoxy,CC(=O)Oc1cc(S)n[nH]1,CC(=O)Oc1cc(S)n[n-]1,1427.8
dimethylamino,CN(C)c1cc(S)n[nH]1,CN(C)c1cc(S)n[n-]1,1449.0
methylsulfonyl,CS(=O)(=O)c1cc(S)n[nH]1,CS(=O)(=O)c1cc(S)n[n-]1,1374.3
tert-butyl,CC(C)(C)c1cc(S)n[nH]1,CC(C)(C)c1cc(S)n[n-]1,1449.0
ethynyl,C#Cc1cc(S)n[nH]1,C#Cc1cc(S)n[n-]1,1422.7
carbamoyl,NC(=O)c1cc(S)n[nH]1,NC(=O)c1cc(S)n[n-]1,1400.5
amino,Nc1cc(S)n[nH]1,Nc1cc(S)n[n-]1,1450.7
bromo,Sc1cc(Br)[nH]n1,Sc1cc(Br)[n-]n1,1408.4
methoxycarbonyl,COC(=O)c1cc(S)n[nH]1,COC(=O)c1cc(S)n[n-]1,1419.4
ethyl,CCc1cc(S)n[nH]1,CCc1cc(S)n[n-]1,1452.5
benzyl,Sc1cc(Cc2ccccc2)[nH]n1,Sc1cc(Cc2ccccc2)[n-]n1,1439.7
trifluoromethyl,FC(F)(F)c1cc(S)n[nH]1,FC(F)(F)c1cc(S)n[n-]1,1393.5
fluoro,Fc1cc(S)n[nH]1,Fc1cc(S)n[n-]1,1413.8
acetyl,CC(=O)c1cc(S)n[nH]1,CC(=O)c1cc(S)n[n-]1,1406.3
carboxy,O=C(O)c1cc(S)n[nH]1,O=C(O)c1cc(S)n[n-]1,1410.8
vinyl,C=Cc1cc(S)n[nH]1,C=Cc1cc(S)n[n-]1,1433.3
hydroxymethyl,OCc1cc(S)n[nH]1,OCc1cc(S)n[n-]1,1422.1
nitro,O=[N+]([O-])c1cc(S)n[nH]1,O=[N+]([O-])c1cc(S)n[n-]1,1366.3

### Imine formation with methylamine with CN

substituent,molecule,product,reaction enthalpy (kJ/mol)
tert-butyl,CC(C)(C)CC(=O)c1cccc(C(C)(C)C)c1,CN=C(CC(C)(C)C)c1cccc(C(C)(C)C)c1 + O,2.9
hydroxy,CC(C)(C)CC(=O)c1cccc(O)c1,CN=C(CC(C)(C)C)c1cccc(O)c1 + O,4.6
dimethylamino,CN(C)c1cccc(C(=O)CC(C)(C)C)c1,CN=C(CC(C)(C)C)c1cccc(N(C)C)c1 + O,4.1
chloro,CC(C)(C)CC(=O)c1cccc(Cl)c1,CN=C(CC(C)(C)C)c1cccc(Cl)c1 + O,2.1
aminomethyl,CC(C)(C)CC(=O)c1cccc(CN)c1,CN=C(CC(C)(C)C)c1cccc(CN)c1 + O,3.1
trifluoromethyl,CC(C)(C)CC(=O)c1cccc(C(F)(F)F)c1,CN=C(CC(C)(C)C)c1cccc(C(F)(F)F)c1 + O,0.1
acetamido,CC(=O)Nc1cccc(C(=O)CC(C)(C)C)c1,CN=C(CC(C)(C)C)c1cccc(NC(C)=O)c1 + O,1.8
fluoro,CC(C)(C)CC(=O)c1cccc(F)c1,CN=C(CC(C)(C)C)c1cccc(F)c1 + O,3.0
acetoxy,CC(=O)Oc1cccc(C(=O)CC(C)(C)C)c1,CN=C(CC(C)(C)C)c1cccc(OC(C)=O)c1 + O,0.3
methoxy,COc1cccc(C(=O)CC(C)(C)C)c1,CN=C(CC(C)(C)C)c1cccc(OC)c1 + O,5.4
hydroxymethyl,CC(C)(C)CC(=O)c1cccc(CO)c1,CN=C(CC(C)(C)C)c1cccc(CO)c1 + O,2.4
cyclopropyl,CC(C)(C)CC(=O)c1cccc(C2CC2)c1,CN=C(CC(C)(C)C)c1cccc(C2CC2)c1 + O,5.9
mercapto,CC(C)(C)CC(=O)c1cccc(S)c1,CN=C(CC(C)(C)C)c1cccc(S)c1 + O,1.4
cyano,CC(C)(C)CC(=O)c1cccc(C#N)c1,CN=C(CC(C)(C)C)c1cccc(C#N)c1 + O,-1.2
isopropyl,CC(C)c1cccc(C(=O)CC(C)(C)C)c1,CN=C(CC(C)(C)C)c1cccc(C(C)C)c1 + O,2.4
methylthio,CSc1cccc(C(=O)CC(C)(C)C)c1,CN=C(CC(C)(C)C)c1cccc(SC)c1 + O,2.3
methyl,Cc1cccc(C(=O)CC(C)(C)C)c1,CN=C(CC(C)(C)C)c1cccc(C)c1 + O,3.2
ethynyl,C#Cc1cccc(C(=O)CC(C)(C)C)c1,C#Cc1cccc(C(CC(C)(C)C)=NC)c1 + O,3.1
H,CC(C)(C)CC(=O)c1ccccc1,CN=C(CC(C)(C)C)c1ccccc1 + O,2.8
bromo,CC(C)(C)CC(=O)c1cccc(Br)c1,CN=C(CC(C)(C)C)c1cccc(Br)c1 + O,0.0
methylsulfonyl,CC(C)(C)CC(=O)c1cccc(S(C)(=O)=O)c1,CN=C(CC(C)(C)C)c1cccc(S(C)(=O)=O)c1 + O,2.5
ethyl,CCc1cccc(C(=O)CC(C)(C)C)c1,CCc1cccc(C(CC(C)(C)C)=NC)c1 + O,3.4
amino,CC(C)(C)CC(=O)c1cccc(N)c1,CN=C(CC(C)(C)C)c1cccc(N)c1 + O,4.3
nitro,CC(C)(C)CC(=O)c1cccc([N+](=O)[O-])c1,CN=C(CC(C)(C)C)c1cccc([N+](=O)[O-])c1 + O,-2.8
carboxy,CC(C)(C)CC(=O)c1cccc(C(=O)O)c1,CN=C(CC(C)(C)C)c1cccc(C(=O)O)c1 + O,2.5
vinyl,C=Cc1cccc(C(=O)CC(C)(C)C)c1,C=Cc1cccc(C(CC(C)(C)C)=NC)c1 + O,3.1